Isomers, computed (gas phase, 298.15 K)

C16H11NO (±3 kJ/mol):

isomer	relative enthalpy (kJ/mol)
N#Cc1ccc(C#CCOc2ccccc2)cc1	0.0
N#Cc1ccc(C2=C[C@@H]2Oc2ccccc2)cc1	44.3

C5H5N3O2S2 (±0.9 kJ/mol):

isomer	relative enthalpy (kJ/mol)
CC(=O)/C=C(\S)Oc1nnsn1	0.0
CC(=O)/C=C(/S)Oc1nnsn1	17.0

C16H33NO2SSi (±1.3 kJ/mol):

isomer	relative enthalpy (kJ/mol)
CCO[C@@H](NC[C@@H]1CCCCS1)[Si](C)(C)[C@H]1CCCOC1	0.0
CCO[C@@H](NC[C@H]1CCCCS1)[Si](C)(C)[C@H]1CCCOC1	2.9
CCO[C@@H](NC[C@H]1CCCCS1)[Si](C)(C)[C@@H]1CCCOC1	2.9
CCO[C@@H](NC[C@@H]1CCCCS1)[Si](C)(C)[C@@H]1CCCOC1	24.7

C8H13F3O (±0.9 kJ/mol):

isomer	relative enthalpy (kJ/mol)
CC[C@@H]1CC[C@@H](OC(F)(F)F)C1	0.0
CC[C@@H]1CC[C@H](OC(F)(F)F)C1	0.1

C9H11BO2 (±0.9 kJ/mol):

isomer	relative enthalpy (kJ/mol)
C#CC[C@H]1C=C[C@@H](B(O)O)C=C1	0.0
C#CC[C@H]1C=C[C@H](B(O)O)C=C1	7.8

C11H11FS (±1 kJ/mol):

isomer	relative enthalpy (kJ/mol)
CS/C=C\C=C\c1ccc(F)cc1	0.0
CS/C=C/C=C/c1ccc(F)cc1	1.1
CS/C=C/C=C\c1ccc(F)cc1	3.3
CS/C=C\C=C/c1ccc(F)cc1	8.8